# Bonds broken and formed, calculated (isolated molecules, 298.15 K, bond dissociation enthalpies in kJ/mol, from a machine-learned potential, ±3 kJ/mol)

CC(=O)c1cccc(C(=O)CC#N)c1 + F -> CF + N#CCC(=O)c1cccc(C=O)c1
Broken: C-C in CC(=O)c1cccc(C(=O)CC#N)c1 360, F-H in F 570
Formed: C-F in CF 461, C-H in N#CCC(=O)c1cccc(C=O)c1 383
ΔH = 930 - 844 = 86 kJ/mol